## Calculated conformers (isolated molecules, atoms numbered as in the SMILES, hydrogens last, machine-learned potential, ±0.004 eV)

### C[C@H](CO)[C@@](CO)(Oc1ncc(Br)s1)Sc1nc(C#N)n[nH]1

conformer,shape,relative energy (eV)
1,C1-C2-C3-O4 -179°; C2-C3-O4-H29 -34°; C1-C2-C5-C6 -169°; C2-C5-C6-O7 27°; C5-C6-O7-H32 64°; hydrogen bond O4-H···O7 1.98 Å; hydrogen bond O7-H···N10 1.91 Å,0.000
2,C1-C2-C3-O4 -43°; C2-C3-O4-H29 -94°; C1-C2-C5-C6 -171°; C2-C5-C6-O7 175°; C5-C6-O7-H32 -76°; hydrogen bond O4-H···N17 2.01 Å; hydrogen bond O7-H···N10 2.01 Å; hydrogen bond N22-H···O7 2.16 Å,0.006
3,C1-C2-C3-O4 63°; C2-C3-O4-H29 -77°; C1-C2-C5-C6 65°; C2-C5-C6-O7 -153°; C5-C6-O7-H32 -66°; hydrogen bond O7-H···N10 1.88 Å,0.025
4,C1-C2-C3-O4 -170°; C2-C3-O4-H29 -50°; C1-C2-C5-C6 76°; C2-C5-C6-O7 -176°; C5-C6-O7-H32 -57°; hydrogen bond O4-H···N10 2.02 Å; hydrogen bond N22-H···O7 1.98 Å,0.058
5,C1-C2-C3-O4 63°; C2-C3-O4-H29 -180°; C1-C2-C5-C6 -178°; C2-C5-C6-O7 32°; C5-C6-O7-H32 61°; hydrogen bond O7-H···N10 1.91 Å,0.080

### C[C@H](CO)[C@H](CO)c1cc2ncncc2cc1C#N

conformer,shape,relative energy (eV)
1,C1-C2-C3-O4 -66°; C2-C3-O4-H26 179°; C1-C2-C5-C6 -55°; C2-C5-C6-O7 -54°; C5-C6-O7-H30 -172°,0.000
2,C1-C2-C3-O4 -61°; C2-C3-O4-H26 179°; C1-C2-C5-C6 46°; C2-C5-C6-O7 175°; C5-C6-O7-H30 -174°,0.046
3,C1-C2-C3-O4 -56°; C2-C3-O4-H26 -93°; C1-C2-C5-C6 -46°; C2-C5-C6-O7 78°; C5-C6-O7-H30 66°; hydrogen bond O4-H···N19 2.27 Å,0.068
4,C1-C2-C3-O4 174°; C2-C3-O4-H26 172°; C1-C2-C5-C6 -43°; C2-C5-C6-O7 -179°; C5-C6-O7-H30 -176°,0.083
5,C1-C2-C3-O4 64°; C2-C3-O4-H26 -176°; C1-C2-C5-C6 -168°; C2-C5-C6-O7 171°; C5-C6-O7-H30 69°,0.087